Bond lengths and angles (computed, gas phase, atoms numbered as in the SMILES, hydrogens last)

CC(=O)N[C@H]1C[C@@H]1B(O)O

bond: length (Å)
- C1-C2: 1.506
- C2=O3: 1.224
- C2-N4: 1.359
- N4-C5: 1.427
- C5-C6: 1.498
- C6-C7: 1.502
- C7-B8: 1.563
- B8-O9: 1.362
- B8-O10: 1.359
- C7-C5: 1.506

angle: value (degrees)
- C1-C2-O3: 121.5
- C1-C2-N4: 116.0
- O3-C2-N4: 122.5
- C2-N4-C5: 120.0
- N4-C5-C6: 121.0
- N4-C5-C7: 116.9
- C6-C5-C7: 60.0
- C5-C6-C7: 60.3
- C6-C7-B8: 128.1
- C6-C7-C5: 59.7
- B8-C7-C5: 115.4
- C7-B8-O9: 121.6
- C7-B8-O10: 118.4
- O9-B8-O10: 119.9

CO[C@H]1CC[C@H](N(C)c2cc3ccccc3c(CN)n2)SC1

bond: length (Å)
- C1-O2: 1.410
- O2-C3: 1.418
- C3-C4: 1.524
- C4-C5: 1.526
- C5-C6: 1.524
- C6-N7: 1.442
- N7-C8: 1.445
- N7-C9: 1.379
- C9:C10: 1.383
- C10:C11: 1.410
- C11:C12: 1.419
- C12:C13: 1.370
- C13:C14: 1.413
- C14:C15: 1.372
- C15:C16: 1.416
- C16:C17: 1.426
- C17-C18: 1.520
- C18-N19: 1.450
- C17:N20: 1.309
- C6-S21: 1.829
- S21-C22: 1.804
- C22-C3: 1.516
- N20:C9: 1.363
- C16:C11: 1.415

angle: value (degrees)
- C1-O2-C3: 113.7
- O2-C3-C4: 111.7
- O2-C3-C22: 105.7
- C4-C3-C22: 111.3
- C3-C4-C5: 113.1
- C4-C5-C6: 112.5
- C5-C6-N7: 113.1
- C5-C6-S21: 111.4
- N7-C6-S21: 108.4
- C6-N7-C8: 118.6
- C6-N7-C9: 120.9
- C8-N7-C9: 118.8
- N7-C9-C10: 122.1
- N7-C9-N20: 116.0

CC(=O)O[C@H]1O[C@H]1c1ccc(C)cc1

bond: length (Å)
- C1-C2: 1.496
- C2=O3: 1.201
- C2-O4: 1.358
- O4-C5: 1.401
- C5-O6: 1.390
- O6-C7: 1.448
- C7-C8: 1.482
- C8:C9: 1.392
- C9:C10: 1.391
- C10:C11: 1.394
- C11-C12: 1.502
- C11:C13: 1.395
- C13:C14: 1.388
- C7-C5: 1.462
- C14:C8: 1.394

angle: value (degrees)
- C1-C2-O3: 126.4
- C1-C2-O4: 110.7
- O3-C2-O4: 122.8
- C2-O4-C5: 113.9
- O4-C5-O6: 112.9
- O4-C5-C7: 118.9
- O6-C5-C7: 61.0
- C5-O6-C7: 62.0
- O6-C7-C8: 117.5
- O6-C7-C5: 57.1
- C8-C7-C5: 121.5
- C7-C8-C9: 121.9
- C7-C8-C14: 119.0
- C9-C8-C14: 119.1